# Heats of reaction, calculated (gas phase, 298.15 K, ±0.03 eV)

reaction,heat of reaction (eV)
O=[N+]([O-])c1nccc(F)n1 + ClCl ⇌ O=[N+]([O-])c1ncc(Cl)c(F)n1 + Cl,-1.051
O=[N+]([O-])c1nccc(F)n1 + ClCl ⇌ O=[N+]([O-])c1nc(F)cc(Cl)n1 + Cl,-1.232
O=[N+]([O-])c1nccc(F)n1 + 3 [H][H] ⇌ Nc1nccc(F)n1 + 2 O,-5.600
O=[N+]([O-])c1nccc(F)n1 + O[N+](=O)[O-] ⇌ O=[N+]([O-])c1ncc([N+](=O)[O-])c(F)n1 + O,-0.735
O=[N+]([O-])c1nccc(F)n1 + O[N+](=O)[O-] ⇌ O=[N+]([O-])c1cc(F)nc([N+](=O)[O-])n1 + O,-0.949